# Enthalpies of isomers (calculated, gas phase, 298.15 K)

## C11H15NSi (±0.01 eV)

{"isomer": "Nc1ccc([C@H]2C[C@H]2/C=C\\[SiH3])cc1", "enthalpy_above_the_lowest_of_these_ev": 0.068}
{"isomer": "Nc1ccc([C@H]2C[C@@H]2/C=C/[SiH3])cc1", "enthalpy_above_the_lowest_of_these_ev": 0.055}
{"isomer": "Nc1ccc([C@H]2C[C@@H]2/C=C\\[SiH3])cc1", "enthalpy_above_the_lowest_of_these_ev": 0.054}
{"isomer": "Nc1ccc([C@H]2C[C@H]2/C=C/[SiH3])cc1", "enthalpy_above_the_lowest_of_these_ev": 0.000}

## C7H16N2OSSi (±0.02 eV)

{"isomer": "C[S@](=O)[C@](N)(C#N)C[Si](C)(C)C", "enthalpy_above_the_lowest_of_these_ev": 2.081}
{"isomer": "CC(=O)CNC(=S)N[Si](C)(C)C", "enthalpy_above_the_lowest_of_these_ev": 0.000}

## C5H7F3N2O3 (±0.02 eV)

{"isomer": "CN(/C=C\\OC(F)(F)F)C[N+](=O)[O-]", "enthalpy_above_the_lowest_of_these_ev": 4.763}
{"isomer": "CN(CC(F)(F)F)C(=O)C[N+](=O)[O-]", "enthalpy_above_the_lowest_of_these_ev": 3.689}
{"isomer": "CN(C[N+](=O)[O-])C(=O)CC(F)(F)F", "enthalpy_above_the_lowest_of_these_ev": 3.518}
{"isomer": "O=C(CCC(F)(F)F)NC[N+](=O)[O-]", "enthalpy_above_the_lowest_of_these_ev": 3.035}
{"isomer": "NCCC(=O)O/N=C\\OC(F)(F)F", "enthalpy_above_the_lowest_of_these_ev": 2.778}
{"isomer": "NC(=O)CC(=O)NCOC(F)(F)F", "enthalpy_above_the_lowest_of_these_ev": 0.000}

## C11H12ClN (±0.01 eV)

{"isomer": "ClC/C=C\\[C@H]1C[C@H]1c1ccncc1", "enthalpy_above_the_lowest_of_these_ev": 0.071}
{"isomer": "ClC/C=C\\[C@H]1C[C@@H]1c1ccncc1", "enthalpy_above_the_lowest_of_these_ev": 0.017}
{"isomer": "ClC/C=C/[C@H]1C[C@H]1c1ccncc1", "enthalpy_above_the_lowest_of_these_ev": 0.016}
{"isomer": "ClC/C=C/[C@H]1C[C@@H]1c1ccncc1", "enthalpy_above_the_lowest_of_these_ev": 0.000}

## C22H28O2 (±0.015 eV)

{"isomer": "CC(=O)c1cccc(/C=C/[C@H]2CO[C@H]3CCC[C@@H]4CCC[C@]43C2)c1", "enthalpy_above_the_lowest_of_these_ev": 0.930}
{"isomer": "CC(=O)c1cccc(/C=C/[C@H]2CO[C@@H]3CCC[C@H]4CCC[C@@]43C2)c1", "enthalpy_above_the_lowest_of_these_ev": 0.786}
{"isomer": "CC(=O)c1cccc(/C=C/[C@H]2CO[C@H]3CCC[C@H]4CCC[C@]43C2)c1", "enthalpy_above_the_lowest_of_these_ev": 0.113}
{"isomer": "CC(=O)c1cccc(/C=C/[C@H]2CO[C@@H]3CCC[C@@H]4CCC[C@@]43C2)c1", "enthalpy_above_the_lowest_of_these_ev": 0.000}

## C7H13NO4S (±0.01 eV)

{"isomer": "CS(=O)(=O)[C@H]1CCC[C@H](C(N)=O)O1", "enthalpy_above_the_lowest_of_these_ev": 0.014}
{"isomer": "CS(=O)(=O)[C@H]1CCC[C@@H](C(N)=O)O1", "enthalpy_above_the_lowest_of_these_ev": 0.000}

## C10H9F3 (±0.01 eV)

{"isomer": "FC(F)(F)C/C=C\\c1ccccc1", "enthalpy_above_the_lowest_of_these_ev": 0.068}
{"isomer": "FC(F)(F)C/C=C/c1ccccc1", "enthalpy_above_the_lowest_of_these_ev": 0.000}

## C12H13F (±0.01 eV)

{"isomer": "CC/C=C\\C=C/c1ccc(F)cc1", "enthalpy_above_the_lowest_of_these_ev": 0.158}
{"isomer": "CC/C=C/C=C\\c1ccc(F)cc1", "enthalpy_above_the_lowest_of_these_ev": 0.100}
{"isomer": "CC/C=C\\C=C\\c1ccc(F)cc1", "enthalpy_above_the_lowest_of_these_ev": 0.054}
{"isomer": "CC/C=C/C=C/c1ccc(F)cc1", "enthalpy_above_the_lowest_of_these_ev": 0.000}